# Enthalpies of isomers, calculated (gas phase, 298.15 K, from a machine-learned potential, ±0.011 eV)

## C10H17N3O5S

isomer	enthalpy above the lowest of these (eV)
CS(=O)(=O)C[C@]1(O)C[C@@H]([C@H](O)CN)Cc2nnoc21	0.000
CS(=O)(=O)C[C@]1(O)C[C@H]([C@@H](O)CN)Cc2nnoc21	0.052
CS(=O)(=O)C[C@]1(O)C[C@@H]([C@@H](O)CN)Cc2nnoc21	0.124
CS(=O)(=O)C[C@]1(O)C[C@H]([C@H](O)CN)Cc2nnoc21	0.137

## C8H11NO4

isomer	enthalpy above the lowest of these (eV)
CC(=O)[C@H]1C[C@H]([N+](=O)[O-])CCC1=O	0.000
CC(=O)[C@H]1C[C@@H]([N+](=O)[O-])CCC1=O	0.044